# Proton affinities, calculated (isolated molecules, 298.15 K, machine-learned potential, ±0.5 kcal/mol)

## N#Cc1cncc(C(N)=O)c1

ion formed: atom, proton affinity (kcal/mol)
N#Cc1c[nH+]cc(C(N)=O)c1: N, 207.8
N#Cc1cncc(C(N)=[OH+])c1: O, 198.1
[NH+]#Cc1cncc(C(N)=O)c1: N, 188.2

## O=S(=O)(OC[SiH3])c1ccccc1

O=S(=[OH+])(OC[SiH3])c1ccccc1: O, 194.4
O=S(=O)([OH+]C[SiH3])c1ccccc1: O, 183.8